Proton affinities, computed (gas phase, 298.15 K, from a machine-learned potential, ±2 kJ/mol)

c1ncc(C2CC2)cn1

| ion formed | atom | proton affinity (kJ/mol) |
| --- | --- | --- |
| c1ncc(C2CC2)c[nH+]1 | N | 912.4 |

Brc1nccc(-c2ccccc2)n1

| ion formed | atom | proton affinity (kJ/mol) |
| --- | --- | --- |
| Brc1nc(-c2ccccc2)cc[nH+]1 | N | 913.6 |
| Brc1nccc(-c2ccccc2)[nH+]1 | N | 907.1 |

Brc1nccc(Cc2ccccc2)n1

| ion formed | atom | proton affinity (kJ/mol) |
| --- | --- | --- |
| Brc1nccc(Cc2ccccc2)[nH+]1 | N | 918.4 |
| Brc1nc(Cc2ccccc2)cc[nH+]1 | N | 903.3 |

C#Cc1ccnc(-c2ccccc2)n1

| ion formed | atom | proton affinity (kJ/mol) |
| --- | --- | --- |
| C#Cc1ccnc(-c2ccccc2)[nH+]1 | N | 924.6 |
| C#Cc1cc[nH+]c(-c2ccccc2)n1 | N | 923.8 |

C#Cc1ccnc(C(=O)O)n1

| ion formed | atom | proton affinity (kJ/mol) |
| --- | --- | --- |
| C#Cc1cc[nH+]c(C(=O)O)n1 | N | 894.2 |
| C#Cc1ccnc(C(=O)O)[nH+]1 | N | 894.2 |
| C#Cc1ccnc(C(O)=[OH+])n1 | O | 853.8 |

C#Cc1ccnc(C(C)=O)n1

| ion formed | atom | proton affinity (kJ/mol) |
| --- | --- | --- |
| C#Cc1cc[nH+]c(C(C)=O)n1 | N | 919.5 |
| C#Cc1ccnc(C(C)=O)[nH+]1 | N | 919.5 |
| C#Cc1ccnc(C(C)=[OH+])n1 | O | 872.7 |

C#Cc1ccnc(C(F)(F)F)n1

| ion formed | atom | proton affinity (kJ/mol) |
| --- | --- | --- |
| C#Cc1cc[nH+]c(C(F)(F)F)n1 | N | 860.7 |
| C#Cc1ccnc(C(F)(F)F)[nH+]1 | N | 860.4 |

C#Cc1ccnc(C(N)=O)n1

| ion formed | atom | proton affinity (kJ/mol) |
| --- | --- | --- |
| C#Cc1cc[nH+]c(C(N)=O)n1 | N | 925.6 |
| C#Cc1ccnc(C(N)=O)[nH+]1 | N | 925.3 |
| C#Cc1ccnc(C(N)=[OH+])n1 | O | 919.5 |

C#Cc1ccnc(C)n1

| ion formed | atom | proton affinity (kJ/mol) |
| --- | --- | --- |
| C#Cc1ccnc(C)[nH+]1 | N | 914.6 |
| C#Cc1cc[nH+]c(C)n1 | N | 914.1 |

C#Cc1ccnc(N(C)C)n1

| ion formed | atom | proton affinity (kJ/mol) |
| --- | --- | --- |
| C#Cc1ccnc(N(C)C)[nH+]1 | N | 949.5 |
| C#Cc1cc[nH+]c(N(C)C)n1 | N | 947.6 |
| C#Cc1ccnc([NH+](C)C)n1 | N | 916.3 |

C#Cc1ccnc(NC(C)=O)n1

| ion formed | atom | proton affinity (kJ/mol) |
| --- | --- | --- |
| C#Cc1ccnc(NC(C)=[OH+])n1 | O | 931.7 |

C#Cc1ccnc(O)n1

| ion formed | atom | proton affinity (kJ/mol) |
| --- | --- | --- |
| C#Cc1cc[nH+]c(O)n1 | N | 903.2 |
| C#Cc1ccnc(O)[nH+]1 | N | 903.1 |
| C#Cc1ccnc([OH2+])n1 | O | 733.9 |